## Enthalpies of isomers, computed (gas phase, 298.15 K)

### C7H9NO5S (±1 kJ/mol)

isomer: ΔH relative to the lowest isomer listed (kJ/mol)
C=C[C@@]1([N+](=O)[O-])O[C@@H](C(C)=O)S[C@H]1O: 0
C=C[C@@]1([N+](=O)[O-])O[C@@H](C(C)=O)S[C@@H]1O: 21
C=C[C@@]1([N+](=O)[O-])O[C@H](C(C)=O)S[C@@H]1O: 16
C=C[C@@]1([N+](=O)[O-])O[C@H](C(C)=O)S[C@H]1O: 16

### C9H9NO (±2 kJ/mol)

C=C(C)c1ncccc1C=O: 31
C#Cc1cccc(OCN)c1: 142
Cc1cccc(OCC#N)c1: 27
C#Cc1cccc(NCO)c1: 129
C=Cc1cccnc1C(C)=O: 18
CCOc1cccc(C#N)c1: 0
C#CCOc1cccc(N)c1: 163
O=Cc1ncccc1C1CC1: 74

### C8H19N (±1.7 kJ/mol)

CC(C)(C)CCCCN: 7
CCCCCCCCN: 23
CC[C@@H](N)CC(C)(C)C: 0
CC(C)C(C)(C)CCN: 14
CC(C)CCCCCN: 15
CC(C)CC[C@@H](C)CN: 10

### C10H15N5O (±1.1 kJ/mol)

O=C(c1nnn[nH]1)[C@@H]1CC[C@H]2NCCC[C@H]21: 0
O=C(c1nnn[nH]1)[C@@H]1CC[C@H]2NCCC[C@@H]21: 8
O=C(c1nnn[nH]1)[C@@H]1CC[C@@H]2NCCC[C@H]21: 6
O=C(c1nnn[nH]1)[C@@H]1CC[C@@H]2NCCC[C@@H]21: 11